Calculated reaction thermochemistry (isolated molecules, 298.15 K, ±0.03 eV):

reaction: heat of reaction (eV) | ΔG (eV) | log10 K
C#Cc1cc(CO)on1 + C (methane) = C#C (acetylene) + Cc1cc(CO)on1: 0.110 | 0.110 | -1.9
[N-]=[N+]=CC[SiH3] + O (water) = OCC[SiH3] + N#N (nitrogen): -2.501 | -2.457 | 41.5
COc1n[nH]nc1C(O)NN = COc1n[nH]nc1C(=O)NN + [H][H] (hydrogen): 0.008 | -0.393 | 6.7
N#CC(CC=O)C(=O)NCC1CC1 + NO (hydroxylamine) = N#CC(CC=NO)C(=O)NCC1CC1 + O (water): -0.537 | -0.459 | 7.8
O=S(=O)(O)Oc1ccco1 (2-sulfooxyfuran) + O[N+](=O)[O-] (nitric acid) = O=[N+]([O-])c1coc(OS(=O)(=O)O)c1 + O (water): -1.075 | -1.019 | 17.2
CP(C)C=CC=CN + O (water) = CP(C)C(O)CC=CN: -0.136 | 0.361 | -6.1